One bond to hydrogen stretched or pressed: calculated positions (Å) and forces (kJ/mol/Å, ±0.9); atoms in the order of the SMILES, hydrogens last

molecule                bond    relaxed length (Å)  length (Å)  force on H, away from its neighbour (kJ/mol/Å)  energy above the relaxed shape (kJ/mol)
C=CCOCOCS(C)(=O)=O      C9–H23  1.085               1.303       -394.0                                          52.3
C[C@@H]1N[C@@H]1C1CCC1  C8–H20  1.091               1.004       352.5                                           14.0

C=CCOCOCS(C)(=O)=O

23
positions, forces
C -0.074 -2.924 2.529 0.1 -1.0 -2.1
C -0.696 -1.767 2.748 1.5 1.3 2.3
C -1.465 -1.035 1.696 -2.3 0.2 1.0
O -0.966 0.292 1.504 0.3 -0.5 -0.3
C 0.261 0.332 0.854 -0.6 1.1 -0.7
O 0.144 -0.037 -0.516 1.2 0.7 1.5
C -0.584 0.881 -1.278 0.7 1.2 2.0
S 0.477 2.136 -1.997 -19.7 -4.6 -17.4
C 1.599 1.196 -2.982 -175.6 -151.4 -254.4
O -0.350 2.931 -2.859 3.6 0.5 6.6
O 1.230 2.752 -0.941 3.8 -2.8 -3.8
H -0.097 -3.392 1.553 0.1 0.1 1.0
H 0.462 -3.437 3.314 0.0 0.0 0.2
H -0.656 -1.300 3.725 -1.0 -0.6 -1.1
H -2.502 -0.901 2.000 0.9 0.0 -0.5
H -1.446 -1.587 0.754 0.2 0.2 -0.8
H 0.628 1.352 0.941 -0.2 -1.5 0.0
H 0.968 -0.385 1.268 0.5 -0.5 0.5
H -1.067 0.363 -2.103 -0.1 -0.4 -1.2
H -1.331 1.427 -0.698 0.1 0.3 0.3
H 2.099 0.473 -2.344 -6.9 -11.7 -10.0
H 2.312 1.913 -3.382 -6.1 -5.3 -14.8
H 0.942 0.617 -3.947 199.1 174.3 291.9

C[C@@H]1N[C@@H]1C1CCC1

21
positions, forces
C 0.807 -2.090 1.370 -1.5 -0.5 2.3
C 1.642 -1.248 0.450 1.0 3.2 -2.2
N 2.114 0.083 0.874 0.9 -0.5 -2.0
C 1.130 -0.032 -0.223 0.2 -2.1 -0.3
C -0.268 0.467 -0.059 -3.0 2.3 7.3
C -0.578 1.931 -0.461 -0.3 -4.0 0.2
C -1.930 1.442 -1.025 -1.6 -1.5 8.0
C -1.330 0.020 -1.092 -144.6 54.0 293.9
H 1.432 -2.545 2.138 0.3 -0.6 -0.2
H 0.037 -1.505 1.871 -0.1 0.6 -0.1
H 0.315 -2.892 0.819 -0.1 -0.3 -0.5
H 2.410 -1.798 -0.079 0.4 -0.6 0.1
H 1.614 0.342 1.720 -1.5 1.0 1.4
H 1.562 0.206 -1.190 0.2 -0.4 0.4
H -0.636 0.282 0.952 1.5 0.9 -0.1
H -0.584 2.687 0.320 0.1 1.1 0.2
H 0.089 2.250 -1.263 0.2 1.1 0.1
H -2.717 1.502 -0.275 0.4 1.6 0.2
H -2.287 1.887 -1.950 -0.5 0.6 -2.8
H -0.899 -0.148 -1.983 151.3 -57.7 -313.1
H -1.963 -0.827 -0.838 -3.0 1.9 7.0